Geometry of COC(=O)c1cc(SC)ccc1C=O, C10H10O3S (calculated, gas phase, Å, at the energy minimum):

Rotational constants (GHz): 0.743, 0.459, 0.287

24
C10H10O3S
H 4.014 -0.085 0.032
C 0.106 0.661 -0.244
S -2.600 -2.363 0.069
H -1.731 -4.343 0.948
C 3.502 0.035 0.982
C -1.276 -3.380 0.729
C 1.576 0.836 -0.057
H -3.658 0.043 -0.875
H 0.194 -1.375 0.378
C -2.053 1.456 -0.944
O 2.251 1.668 -0.611
C -0.451 -0.594 0.012
H 0.759 3.365 -0.526
H 3.759 1.001 1.406
C -0.218 3.100 -0.942
C -2.604 0.215 -0.700
C -0.696 1.706 -0.721
O 2.084 -0.064 0.799
H -0.877 -2.958 1.648
H 3.761 -0.766 1.665
H -0.482 -3.520 -0.001
C -1.804 -0.828 -0.214
H -2.664 2.272 -1.303
O -0.890 3.919 -1.531